Vibrations, computed (gas phase, harmonic)

COC(=O)Cc1ccc(F)cc1, C9H9FO2

Frequencies (harmonic, cm-1): 15, 29, 64, 136, 157, 200, 253, 309, 353, 416, 423, 433, 462, 522, 634, 647, 710, 739, 816, 830, 846, 866, 891, 959, 962, 978, 1036, 1057, 1112, 1163, 1178, 1186, 1220, 1225, 1266, 1298, 1318, 1328, 1355, 1451, 1477, 1485, 1496, 1508, 1552, 1645, 1659, 1794, 3067, 3082, 3143, 3150, 3182, 3187, 3188, 3216, 3217
Zero-point energy: 4.457 eV
Entropy at 298.15 K (vibrations below 60 cm^-1 counted as 60): 437.2 J/(mol K)
Rotational constants (GHz): 2.129, 0.459, 0.440

Cc1ccc(C(=O)[Si](C)(C)C)c(C#N)c1C, C13H17NOSi

Frequencies (harmonic, cm-1): 34, 48, 64, 98, 106, 112, 126, 136, 148, 156, 167, 172, 176, 183, 211, 212, 225, 258, 285, 319, 370, 398, 405, 433, 457, 530, 551, 589, 598, 630, 638, 692, 703, 705, 715, 752, 773, 788, 833, 855, 873, 874, 876, 914, 980, 994, 1038, 1044, 1072, 1093, 1182, 1232, 1275, 1285, 1286, 1290, 1296, 1315, 1417, 1427, 1434, 1456, 1461, 1463, 1468, 1473, 1482, 1486, 1497, 1499, 1503, 1512, 1613, 1636, 1662, 2271, 3030, 3031, 3032, 3038, 3040, 3099, 3101, 3104, 3111, 3114, 3127, 3134, 3134, 3136, 3146, 3179, 3204
Zero-point energy: 7.196 eV
Entropy at 298.15 K (vibrations below 60 cm^-1 counted as 60): 588.9 J/(mol K)
Rotational constants (GHz): 0.857, 0.318, 0.268

C#C[C@H]1CN[C@](NN)(C(=O)NCC(=O)O)O[C@H](F)C1, C10H15FN4O4

Frequencies (harmonic, cm-1): 14, 34, 49, 70, 78, 98, 112, 124, 126, 179, 188, 231, 245, 259, 272, 284, 297, 335, 356, 373, 404, 470, 477, 500, 513, 518, 552, 582, 605, 632, 640, 651, 651, 656, 664, 689, 768, 805, 828, 840, 862, 886, 922, 962, 984, 1011, 1024, 1050, 1061, 1085, 1102, 1129, 1145, 1161, 1183, 1198, 1212, 1231, 1250, 1255, 1271, 1294, 1322, 1333, 1338, 1347, 1359, 1393, 1415, 1442, 1447, 1462, 1493, 1500, 1502, 1522, 1582, 1649, 1745, 1826, 2168, 3043, 3051, 3067, 3078, 3087, 3105, 3116, 3133, 3448, 3461, 3471, 3526, 3596, 3605, 3776
Zero-point energy: 7.368 eV
Entropy at 298.15 K (vibrations below 60 cm^-1 counted as 60): 583.0 J/(mol K)
Rotational constants (GHz): 0.798, 0.211, 0.192